**Conformers (calculated, gas phase, atoms numbered as in the SMILES, hydrogens last, ±0.1 kcal/mol)**

**O=CC#C[C@@H]1SO[C@@H]([C@@H](O)Cl)C[C@H](F)[C@@H]1[C@H](Br)n1cnnn1**

conformer: shape, ΔE (kcal/mol)
- 1: O7-C8-C9-O10 75°; C8-C9-O10-H27 -170°; C13-C15-C16-Br17 175°; C15-C16-N18-C19 -136°, 0.00
- 2: O7-C8-C9-O10 -57°; C8-C9-O10-H27 50°; C13-C15-C16-Br17 47°; C15-C16-N18-C19 78°, 1.47
- 3: O7-C8-C9-O10 -52°; C8-C9-O10-H27 47°; C13-C15-C16-Br17 176°; C15-C16-N18-C19 61°; hydrogen bond O10-H···O7 2.24 Å, 1.79
- 4: O7-C8-C9-O10 69°; C8-C9-O10-H27 -178°; C13-C15-C16-Br17 178°; C15-C16-N18-C19 55°, 2.45
- 5: O7-C8-C9-O10 75°; C8-C9-O10-H27 -168°; C13-C15-C16-Br17 178°; C15-C16-N18-C19 63°, 2.59

**O=CC#C[C@@H]1SO[C@@H]([C@@H](O)Cl)C[C@H](F)[C@H]1[C@H](Br)n1cnnn1**

- 1: O7-C8-C9-O10 178°; C8-C9-O10-H27 176°; C13-C15-C16-Br17 -171°; C15-C16-N18-C19 -122°, 0.00
- 2: O7-C8-C9-O10 -54°; C8-C9-O10-H27 50°; C13-C15-C16-Br17 51°; C15-C16-N18-C19 99°, 0.40
- 3: O7-C8-C9-O10 75°; C8-C9-O10-H27 -174°; C13-C15-C16-Br17 50°; C15-C16-N18-C19 98°, 0.42
- 4: O7-C8-C9-O10 67°; C8-C9-O10-H27 -176°; C13-C15-C16-Br17 -68°; C15-C16-N18-C19 -135°, 1.37
- 5: O7-C8-C9-O10 -54°; C8-C9-O10-H27 50°; C13-C15-C16-Br17 61°; C15-C16-N18-C19 106°, 1.38

**O=CC#CN1[C@@H](Cc2ccccc2C(F)(F)F)C[C@H]2CC[C@]21Br**

- 1: N5-C6-C7-C8 71°; C6-C7-C8-C9 -74°; C12-C13-C14-F15 4°, 0.00
- 2: N5-C6-C7-C8 -176°; C6-C7-C8-C9 63°; C12-C13-C14-F15 119°, 1.15
- 3: N5-C6-C7-C8 -178°; C6-C7-C8-C9 -88°; C12-C13-C14-F15 126°, 1.89
- 4: N5-C6-C7-C8 -47°; C6-C7-C8-C9 93°; C12-C13-C14-F15 -1°, 2.02
- 5: N5-C6-C7-C8 -73°; C6-C7-C8-C9 97°; C12-C13-C14-F15 -128°, 3.12